Enthalpies of isomers of C14H15ClO2 (computed, isolated molecules, 298.15 K, ±1.1 kJ/mol)

isomer	ΔH relative to the lowest isomer listed (kJ/mol)
COC(=O)[C@H]1CCC=C[C@@H]1c1ccc(Cl)cc1	0
COC(=O)[C@H]1CCC=C[C@H]1c1ccc(Cl)cc1	4